**Reaction thermochemistry, computed (gas phase, 298.15 K, machine-learned potential, ±0.03 eV)**

| reaction | ΔH (eV) | Gibbs energy of reaction (eV) |
| --- | --- | --- |
| Cc1ccc(C=O)[nH]1 + O[N+](=O)[O-] ⇌ Cc1[nH]c(C=O)cc1[N+](=O)[O-] + O | -1.306 | -1.236 |
| Cc1ccc(C=O)[nH]1 + OO ⇌ Cc1ccc(C(=O)O)[nH]1 + O | -3.730 | -3.672 |
| O=C1C=CC=CC1 + CN ⇌ CN=C1C=CC=CC1 + O | -0.079 | -0.002 |
| O=C1C=CC=CC1 + O ⇌ OC1(O)C=CC=CC1 | -0.005 | 0.512 |
| CCNS(=O)(=O)CN + ClCl ⇌ NCS(=O)(=O)NCCCl + Cl | -1.253 | -1.219 |
| CCNS(=O)(=O)CN + ClCl ⇌ CC(Cl)NS(=O)(=O)CN + Cl | -1.390 | -1.363 |
| O=CC1CNCOC1 + C ⇌ C=O + CC1CNCOC1 | 0.435 | 0.381 |
| O=CC1CNCOC1 + OO ⇌ O=C(O)C1CNCOC1 + O | -3.846 | -3.782 |
| N#CN1CCN(F)CC1 + ClCl ⇌ N#CN1CCN(F)C(Cl)C1 + Cl | -1.255 | -1.231 |
| N#CN1CCN(F)CC1 + O ⇌ NC(=O)N1CCN(F)CC1 | -1.313 | -0.808 |
| Nc1ncc(Br)cn1 + ClCl ⇌ Nc1ncc(Br)c(Cl)n1 + Cl | -1.278 | -1.255 |
| Nc1ncc(Br)cn1 + O[N+](=O)[O-] ⇌ Nc1ncc(Br)c([N+](=O)[O-])n1 + O | -1.003 | -0.965 |